# Conformers, computed (isolated molecules, atoms numbered as in the SMILES, hydrogens last, from a machine-learned potential, ±0.1 kcal/mol)

## NC(=O)CNS(=O)(=O)CF

conformer  shape                                                                                                                    ΔE (kcal/mol)
1          H11-N1-C2-O3 -168°; N1-C2-C4-N5 -170°; C2-C4-N5-S6 96°; C4-N5-S6-O7 -177°; N5-S6-C9-F10 66°                              0.00
2          H11-N1-C2-O3 4°; N1-C2-C4-N5 67°; C2-C4-N5-S6 -94°; C4-N5-S6-O7 153°; N5-S6-C9-F10 57°; hydrogen bond N1-H···O8 2.09 Å   1.28
3          H11-N1-C2-O3 5°; N1-C2-C4-N5 -18°; C2-C4-N5-S6 143°; C4-N5-S6-O7 -47°; N5-S6-C9-F10 55°                                  1.64
4          H11-N1-C2-O3 2°; N1-C2-C4-N5 -48°; C2-C4-N5-S6 100°; C4-N5-S6-O7 -34°; N5-S6-C9-F10 58°; hydrogen bond N1-H···O7 2.13 Å  1.75

## NC(=O)CNS(=O)(=O)CS

conformer  shape                                                                                                                    ΔE (kcal/mol)
1          H11-N1-C2-O3 174°; N1-C2-C4-N5 -18°; C2-C4-N5-S6 142°; C4-N5-S6-O7 -47°; N5-S6-C9-S10 58°                                0.00
2          H11-N1-C2-O3 3°; N1-C2-C4-N5 -54°; C2-C4-N5-S6 91°; C4-N5-S6-O7 -15°; N5-S6-C9-S10 -61°; hydrogen bond N1-H···O7 2.09 Å  0.35
3          H11-N1-C2-O3 -9°; N1-C2-C4-N5 28°; C2-C4-N5-S6 -140°; C4-N5-S6-O7 9°; N5-S6-C9-S10 -60°                                  1.46
4          H11-N1-C2-O3 179°; N1-C2-C4-N5 -175°; C2-C4-N5-S6 96°; C4-N5-S6-O7 176°; N5-S6-C9-S10 178°                               1.90

## NC(=O)CNS(=O)(=O)Cc1ccccc1

conformer  shape                                                                                                                      ΔE (kcal/mol)
1          H16-N1-C2-O3 -170°; N1-C2-C4-N5 51°; C2-C4-N5-S6 -92°; C4-N5-S6-O7 153°; N5-S6-C9-C10 54°; hydrogen bond N1-H···O8 2.05 Å  0.00
2          H16-N1-C2-O3 -174°; N1-C2-C4-N5 18°; C2-C4-N5-S6 -138°; C4-N5-S6-O7 47°; N5-S6-C9-C10 -53°                                 0.78
3          H16-N1-C2-O3 -174°; N1-C2-C4-N5 17°; C2-C4-N5-S6 -131°; C4-N5-S6-O7 47°; N5-S6-C9-C10 -54°                                 0.82
4          H16-N1-C2-O3 5°; N1-C2-C4-N5 -36°; C2-C4-N5-S6 103°; C4-N5-S6-O7 -178°; N5-S6-C9-C10 54°; hydrogen bond N1-H···O8 2.15 Å   0.92

## NC(=O)CS(=O)(=O)NCBr

conformer  shape                                                                                                                       ΔE (kcal/mol)
1          H11-N1-C2-O3 -173°; N1-C2-C4-S5 -47°; C2-C4-S5-O6 67°; C4-S5-N8-C9 -79°; S5-N8-C9-Br10 86°; hydrogen bond N1-H···O6 2.13 Å  0.00
2          H11-N1-C2-O3 -171°; N1-C2-C4-S5 -48°; C2-C4-S5-O6 67°; C4-S5-N8-C9 79°; S5-N8-C9-Br10 -87°; hydrogen bond N1-H···O6 2.12 Å  0.21
3          H11-N1-C2-O3 178°; N1-C2-C4-S5 35°; C2-C4-S5-O6 -41°; C4-S5-N8-C9 -78°; S5-N8-C9-Br10 91°; hydrogen bond N1-H···O6 2.02 Å   0.86
4          H11-N1-C2-O3 -163°; N1-C2-C4-S5 -104°; C2-C4-S5-O6 -173°; C4-S5-N8-C9 -67°; S5-N8-C9-Br10 -144°                             2.20

## NC(=O)CS(=O)(=O)NCC1CC1

conformer  shape                                                                                                                         ΔE (kcal/mol)
1          H13-N1-C2-O3 -163°; N1-C2-C4-S5 -68°; C2-C4-S5-O6 -165°; C4-S5-N8-C9 -61°; S5-N8-C9-C10 179°; hydrogen bond N1-H···O7 2.26 Å  0.00
2          H13-N1-C2-O3 -171°; N1-C2-C4-S5 -53°; C2-C4-S5-O6 58°; C4-S5-N8-C9 -65°; S5-N8-C9-C10 101°; hydrogen bond N1-H···O6 2.10 Å    0.35
3          H13-N1-C2-O3 -163°; N1-C2-C4-S5 -62°; C2-C4-S5-O6 56°; C4-S5-N8-C9 71°; S5-N8-C9-C10 160°; hydrogen bond N1-H···O6 2.16 Å     1.06
4          H13-N1-C2-O3 10°; N1-C2-C4-S5 60°; C2-C4-S5-O6 -62°; C4-S5-N8-C9 82°; S5-N8-C9-C10 -167°; hydrogen bond N1-H···O6 2.17 Å      1.61
5          H13-N1-C2-O3 11°; N1-C2-C4-S5 104°; C2-C4-S5-O6 -53°; C4-S5-N8-C9 66°; S5-N8-C9-C10 170°                                      1.79

## NC(=O)CS(=O)(=O)NCCO

conformer  shape                                                                                                                        ΔE (kcal/mol)
1          H12-N1-C2-O3 -9°; N1-C2-C4-S5 -77°; C2-C4-S5-O6 -172°; C4-S5-N8-C9 -79°; S5-N8-C9-C10 105°; hydrogen bond O11-H···O3 1.84 Å  0.00
2          H12-N1-C2-O3 9°; N1-C2-C4-S5 53°; C2-C4-S5-O6 171°; C4-S5-N8-C9 91°; S5-N8-C9-C10 87°; hydrogen bond N1-H···O7 2.11 Å        3.59
3          H12-N1-C2-O3 -165°; N1-C2-C4-S5 -109°; C2-C4-S5-O6 -176°; C4-S5-N8-C9 -66°; S5-N8-C9-C10 -154°                               3.97
4          H12-N1-C2-O3 -165°; N1-C2-C4-S5 -112°; C2-C4-S5-O6 -178°; C4-S5-N8-C9 -74°; S5-N8-C9-C10 -96°                                4.23